**Reaction enthalpies from bond strengths, computed (isolated molecules, 298.15 K, bond dissociation enthalpies in kcal/mol, ±0.5 kcal/mol)**

CCCNCC=O + water, O → CCCNO + acetaldehyde, CC=O
Broken: N-C in CCCNCC=O 75.3, O-H in water, O 118.6
Formed: N-O in CCCNO 62.8, C-H in acetaldehyde, CC=O 95.3
ΔH = 193.9 - 158.1 = 35.8 kcal/mol

CSCOC(=O)CC(=O)O + hydrogen sulfide, S → CSCS + malonic acid, O=C(O)CC(=O)O
Broken: C-O in CSCOC(=O)CC(=O)O 83.4, S-H in hydrogen sulfide, S 90.9
Formed: C-S in CSCS 67.0, O-H in malonic acid, O=C(O)CC(=O)O 111.2
ΔH = 174.3 - 178.2 = -3.9 kcal/mol